Reaction enthalpies from bond strengths (calculated, isolated molecules, 298.15 K, bond dissociation enthalpies in kJ/mol, machine-learned potential, ±2 kJ/mol):

C[Si](C)(C)C(O)CS + N → C[Si](C)(C)C(O)CN + S
Broken: C-S in C[Si](C)(C)C(O)CS 311, N-H in N 449
Formed: C-N in C[Si](C)(C)C(O)CN 358, S-H in S 380
ΔH = 760 - 738 = 22 kJ/mol